Heats of reaction (calculated, gas phase, 298.15 K, ±0.4 to 1 kcal/mol):

reaction: type, heat of reaction (kcal/mol)
O=C(O)CO + C (methane) = CC(=O)O (acetic acid) + CO (methanol): exchange of groups with methane, 4.9
O=C(O)CO + CN (methylamine) = CNC(=O)CO + O (water): condensation of the acid with methylamine, -7.4
O=C(O)CO = CO (methanol) + O=C=O (carbon dioxide): loss of carbon dioxide, -4.2
O=C(O)CO = O=CC(=O)O + [H][H] (hydrogen): loss of hydrogen from the alcohol, 25.1
O=C(O)CO + ClCl (chlorine) = O=C(O)C(O)Cl + Cl (hydrogen chloride): chlorination of a saturated carbon, -29.2
O=C(O)CO + C (methane) = CCO (ethanol) + O=CO (formic acid): exchange of groups with methane, 9.3
O=C(O)CO + CO (methanol) = COC(=O)CO + O (water): esterification with methanol, -5.1
CS(=O)(=O)CBC1CC1 + [H][H] (hydrogen) = CCCBCS(C)(=O)=O: opening of the three-membered ring with hydrogen, -31.3
CS(=O)(=O)CBC1CC1 + ClCl (chlorine) = O=S(=O)(CCl)CBC1CC1 + Cl (hydrogen chloride): chlorination of a saturated carbon, -24.1
CS(=O)(=O)CBC1CC1 + [H][H] (hydrogen) = CC(C)BCS(C)(=O)=O: opening of the three-membered ring with hydrogen, -29.8
CS(=O)(=O)CBC1CC1 + ClCl (chlorine) = CS(=O)(=O)CBC1(Cl)CC1 + Cl (hydrogen chloride): chlorination of a saturated carbon, -29.3
O=[N+]([O-])CCc1cccc(Cl)c1 + C (methane) = CC[N+](=O)[O-] + Cc1cccc(Cl)c1: exchange of groups with methane, 2.4
O=[N+]([O-])CCc1cccc(Cl)c1 + ClCl (chlorine) = O=[N+]([O-])CC(Cl)c1cccc(Cl)c1 + Cl (hydrogen chloride): chlorination of a saturated carbon, -26.9
O=[N+]([O-])CCc1cccc(Cl)c1 + C (methane) = CCc1cccc(Cl)c1 + C[N+](=O)[O-] (nitromethane): exchange of groups with methane, 4.5
O=[N+]([O-])CCc1cccc(Cl)c1 + ClCl (chlorine) = O=[N+]([O-])CCc1cccc(Cl)c1Cl + Cl (hydrogen chloride): chlorination of the aromatic ring, -27.9
O=[N+]([O-])CCc1cccc(Cl)c1 + 3 [H][H] (hydrogen) = NCCc1cccc(Cl)c1 + 2 O (water): reduction of the nitro group with hydrogen, -103.5
O=[N+]([O-])CCc1cccc(Cl)c1 + ClCl (chlorine) = O=[N+]([O-])CCc1ccc(Cl)c(Cl)c1 + Cl (hydrogen chloride): chlorination of the aromatic ring, -27.0
O=[N+]([O-])CCc1cccc(Cl)c1 + O[N+](=O)[O-] (nitric acid) = O=[N+]([O-])CCc1cccc(Cl)c1[N+](=O)[O-] + O (water): nitration of the aromatic ring with nitric acid, -23.7
O=[N+]([O-])CCc1cccc(Cl)c1 + O[N+](=O)[O-] (nitric acid) = O=[N+]([O-])CCc1ccc([N+](=O)[O-])c(Cl)c1 + O (water): nitration of the aromatic ring with nitric acid, -22.8
O=[N+]([O-])c1cc(Br)c(O)o1 + O[N+](=O)[O-] (nitric acid) = O=[N+]([O-])c1oc(O)c(Br)c1[N+](=O)[O-] + O (water): nitration of the aromatic ring with nitric acid, -14.6
O=[N+]([O-])c1cc(Br)c(O)o1 + 3 [H][H] (hydrogen) = Nc1cc(Br)c(O)o1 + 2 O (water): reduction of the nitro group with hydrogen, -113.7
O=[N+]([O-])c1cc(Br)c(O)o1 + Cl (hydrogen chloride) = O=[N+]([O-])c1cc(Cl)c(O)o1 + Br (hydrogen bromide): exchange of bromine for chlorine, 1.9
O=[N+]([O-])c1cc(Br)c(O)o1 + ClCl (chlorine) = O=[N+]([O-])c1oc(O)c(Br)c1Cl + Cl (hydrogen chloride): chlorination of the aromatic ring, -22.9
CC(C)C(N)(C#N)CC#N + O (water) = CC(C)C(N)(CC#N)C(N)=O: addition of water to the C≡N bond, -22.3
CC(C)C(N)(C#N)CC#N + ClCl (chlorine) = CC(C)C(N)(C#N)C(Cl)C#N + Cl (hydrogen chloride): chlorination of a saturated carbon, -22.3
CC(C)C(N)(C#N)CC#N + C (methane) = CC#N (acetonitrile) + CC(C)C(N)CC#N: exchange of groups with methane, 0.5
CC(C)C(N)(C#N)CC#N + ClCl (chlorine) = CC(C)(Cl)C(N)(C#N)CC#N + Cl (hydrogen chloride): chlorination of a saturated carbon, -30.0
CC(C)C(N)(C#N)CC#N + C (methane) = CC(C)C (isobutane) + N#CCC(N)C#N: exchange of groups with methane, 6.4
CC(C)C(N)(C#N)CC#N + O (water) = CC(C)C(N)(C#N)CC(N)=O: addition of water to the C≡N bond, -19.5
CC(C)(C)C1CCCC1F + ClCl (chlorine) = CC(C)(C)C1CC(Cl)CC1F + Cl (hydrogen chloride): chlorination of a saturated carbon, -31.4
CC(C)(C)C1CCCC1F + ClCl (chlorine) = CC(C)(C)C1(Cl)CCCC1F + Cl (hydrogen chloride): chlorination of a saturated carbon, -31.1
CC(C)(C)C1CCCC1F + C (methane) = CC (ethane) + CC(C)C1CCCC1F: exchange of groups with methane, 2.9
OC(S)c1ccno1 + O[N+](=O)[O-] (nitric acid) = O=[N+]([O-])c1cnoc1C(O)S + O (water): nitration of the aromatic ring with nitric acid, -25.4
OC(S)c1ccno1 + ClCl (chlorine) = OC(S)(Cl)c1ccno1 + Cl (hydrogen chloride): chlorination of a saturated carbon, -28.0
OC(S)c1ccno1 + ClCl (chlorine) = OC(S)c1oncc1Cl + Cl (hydrogen chloride): chlorination of the aromatic ring, -23.7
OC(S)c1ccno1 = O=C(S)c1ccno1 + [H][H] (hydrogen): loss of hydrogen from the alcohol, 10.1
OC(S)c1ccno1 + O[N+](=O)[O-] (nitric acid) = O=[N+]([O-])c1cc(C(O)S)on1 + O (water): nitration of the aromatic ring with nitric acid, -21.3
OC(S)c1ccno1 + C (methane) = Cc1ccno1 + OCS: exchange of groups with methane, 1.4
OC(S)c1ccno1 + ClCl (chlorine) = OC(S)c1cc(Cl)no1 + Cl (hydrogen chloride): chlorination of the aromatic ring, -26.2
COC(=O)C1CCC(C(N)=O)C1 + C (methane) = CC1CCC(C(N)=O)C1 + COC=O (methyl formate): exchange of groups with methane, 11.5
COC(=O)C1CCC(C(N)=O)C1 + O (water) = CO (methanol) + NC(=O)C1CCC(C(=O)O)C1: hydrolysis of the C(=O)-O bond, 5.2
COC(=O)C1CCC(C(N)=O)C1 + C (methane) = COC(=O)C1CCC(C)C1 + NC=O (formamide): exchange of groups with methane, 10.6
COC(=O)C1CCC(C(N)=O)C1 + O (water) = COC(=O)C1CCC(C(=O)O)C1 + N (ammonia): hydrolysis of the C(=O)-N bond, 2.5
COC(=O)C1CCC(C(N)=O)C1 + ClCl (chlorine) = COC(=O)C1CCC(C(N)=O)C1Cl + Cl (hydrogen chloride): chlorination of a saturated carbon, -29.1
COC(=O)C1CCC(C(N)=O)C1 + ClCl (chlorine) = COC(=O)C1CC(C(N)=O)CC1Cl + Cl (hydrogen chloride): chlorination of a saturated carbon, -29.4
CC(=O)Oc1cccc(CCC(F)(F)F)c1 + O[N+](=O)[O-] (nitric acid) = CC(=O)Oc1ccc([N+](=O)[O-])c(CCC(F)(F)F)c1 + O (water): nitration of the aromatic ring with nitric acid, -27.7
CC(=O)Oc1cccc(CCC(F)(F)F)c1 + ClCl (chlorine) = CC(=O)Oc1cc(CCC(F)(F)F)ccc1Cl + Cl (hydrogen chloride): chlorination of the aromatic ring, -28.0
CC(=O)Oc1cccc(CCC(F)(F)F)c1 + ClCl (chlorine) = CC(=O)Oc1ccc(Cl)c(CCC(F)(F)F)c1 + Cl (hydrogen chloride): chlorination of the aromatic ring, -29.3
CC(=O)Oc1cccc(CCC(F)(F)F)c1 + C (methane) = CC(F)(F)F + CCc1cccc(OC(C)=O)c1: exchange of groups with methane, 2.1
CC(=O)Oc1cccc(CCC(F)(F)F)c1 + C (methane) = CC(=O)Oc1cccc(C)c1 + CCC(F)(F)F: exchange of groups with methane, 2.4
CC(=O)Oc1cccc(CCC(F)(F)F)c1 + ClCl (chlorine) = CC(=O)Oc1cccc(C(Cl)CC(F)(F)F)c1 + Cl (hydrogen chloride): chlorination of a saturated carbon, -26.8
CC(=O)Oc1cccc(CCC(F)(F)F)c1 + O[N+](=O)[O-] (nitric acid) = CC(=O)Oc1cccc(CCC(F)(F)F)c1[N+](=O)[O-] + O (water): nitration of the aromatic ring with nitric acid, -25.1
CC(=O)Oc1cccc(CCC(F)(F)F)c1 + O (water) = CC(=O)O (acetic acid) + Oc1cccc(CCC(F)(F)F)c1: hydrolysis of the C(=O)-O bond, -1.9
N#CC=CCF + O (water) = NC(=O)C=CCF: addition of water to the C≡N bond, -18.7
N#CC=CCF + Br (hydrogen bromide) = N#CCC(Br)CF: addition of hydrogen bromide to the C=C bond, -15.7
N#CC=CCF + C (methane) = C=CC#N (acrylonitrile) + CCF: exchange of groups with methane, 3.3
N#CC=CCF + C=CC=C (1,3-butadiene) = N#CC1CC=CCC1CF: Diels-Alder reaction with 1,3-butadiene, -41.0
N#CC=CCF + Cl (hydrogen chloride) = N#CCC(Cl)CF: addition of hydrogen chloride to the C=C bond, -13.8
N#CC=CCF + BrBr (bromine) = N#CC(Br)C(Br)CF: addition of bromine to the C=C bond, -20.2
N#CC=CCF + O (water) = N#CCC(O)CF: addition of water to the C=C bond, -11.3
N#CC=CCF + O (water) = N#CC(O)CCF: addition of water to the C=C bond, -7.8
[N-]=[N+]=CCCC[N+](=O)[O-] + ClCl (chlorine) = [N-]=[N+]=CCCC(Cl)[N+](=O)[O-] + Cl (hydrogen chloride): chlorination of a saturated carbon, -25.0
[N-]=[N+]=CCCC[N+](=O)[O-] + C (methane) = CCC=[N+]=[N-] + CC[N+](=O)[O-]: exchange of groups with methane, 3.3
[N-]=[N+]=CCCC[N+](=O)[O-] + C (methane) = C=[N+]=[N-] (diazomethane) + CCCC[N+](=O)[O-]: exchange of groups with methane, 2.6
[N-]=[N+]=CCCC[N+](=O)[O-] + ClCl (chlorine) = [N-]=[N+]=CCC(Cl)C[N+](=O)[O-] + Cl (hydrogen chloride): chlorination of a saturated carbon, -28.8
[N-]=[N+]=CCCC[N+](=O)[O-] + O (water) = O=[N+]([O-])CCCCO + N#N (nitrogen): exchange of diazo nitrogen for water, -58.3
[N-]=[N+]=CCCC[N+](=O)[O-] + 3 [H][H] (hydrogen) = [N-]=[N+]=CCCCN + 2 O (water): reduction of the nitro group with hydrogen, -102.7